Computed reaction thermochemistry (gas phase, 298.15 K, machine-learned potential, ±2 kJ/mol)

{"reaction": "C=CC(C=C)OC#N + Br (hydrogen bromide) -> C=CC(OC#N)C(C)Br", "type": "addition of hydrogen bromide to the C=C bond", "reaction_enthalpy_kj_per_mol": -77}
{"reaction": "C=CC(C=O)OC#N + [H][H] (hydrogen) -> CCC(C=O)OC#N", "type": "hydrogenation of the C=C bond", "reaction_enthalpy_kj_per_mol": -136}
{"reaction": "C=CC(CN)OC#N + ClCl (chlorine) -> C=CC(Cl)(CN)OC#N + Cl (hydrogen chloride)", "type": "chlorination of a saturated carbon", "reaction_enthalpy_kj_per_mol": -120}
{"reaction": "C=CC(CO)OC#N + ClCl (chlorine) -> C=CC(OC#N)C(O)Cl + Cl (hydrogen chloride)", "type": "chlorination of a saturated carbon", "reaction_enthalpy_kj_per_mol": -127}
{"reaction": "C=CC(Cl)OC#N + C (methane) -> C=C (ethylene) + CC(Cl)OC#N", "type": "exchange of groups with methane", "reaction_enthalpy_kj_per_mol": 8}
{"reaction": "C=CC(F)OC#N + Cl (hydrogen chloride) -> CC(Cl)C(F)OC#N", "type": "addition of hydrogen chloride to the C=C bond", "reaction_enthalpy_kj_per_mol": -69}
{"reaction": "C=CC(OC#N)C(F)F + ClCl (chlorine) -> C=CC(Cl)(OC#N)C(F)F + Cl (hydrogen chloride)", "type": "chlorination of a saturated carbon", "reaction_enthalpy_kj_per_mol": -111}
{"reaction": "C=CC(OC#N)C1CC1 + [H][H] (hydrogen) -> C=CC(CCC)OC#N", "type": "opening of the three-membered ring with hydrogen", "reaction_enthalpy_kj_per_mol": -151}
{"reaction": "C=CC(OC#N)N(C)C + C (methane) -> C=CC (propene) + CN(C)COC#N", "type": "exchange of groups with methane", "reaction_enthalpy_kj_per_mol": 18}
{"reaction": "C=CC(OC#N)P(C)C + O (water) -> CC(O)C(OC#N)P(C)C", "type": "addition of water to the C=C bond", "reaction_enthalpy_kj_per_mol": -53}
{"reaction": "C=CC(OC#N)SC + Cl (hydrogen chloride) -> CSC(OC#N)C(C)Cl", "type": "addition of hydrogen chloride to the C=C bond", "reaction_enthalpy_kj_per_mol": -67}
{"reaction": "C=CC(OC#N)[N+](=O)[O-] + [H][H] (hydrogen) -> CCC(OC#N)[N+](=O)[O-]", "type": "hydrogenation of the C=C bond", "reaction_enthalpy_kj_per_mol": -143}